Geometry and vibrations, computed (isolated molecules, Å, at the energy minimum)

N#C[C@H]1CCC[C@@H]2CCCC[C@@]2(CC(=O)c2ccccn2)CN1, C19H25N3O

48
C19H25N3O
N -1.8543 4.3839 0.5908
C -1.6607 3.3803 1.1338
C -1.3728 2.0726 1.7836
C -2.6529 1.2363 1.8060
C -2.5198 -0.1201 2.4933
C -1.5019 -1.1178 1.9218
C -1.5315 -1.2945 0.3894
C -1.6238 -2.7832 0.0354
C -1.7663 -3.0272 -1.4601
C -0.6336 -2.3597 -2.2266
C -0.5700 -0.8765 -1.8855
C -0.3837 -0.5874 -0.3878
C 0.9966 -1.0716 0.1318
C 2.1491 -0.8024 -0.8047
O 2.5084 -1.6273 -1.6232
C 2.9070 0.5009 -0.7284
C 3.8761 0.7603 -1.6963
C 4.5932 1.9441 -1.6205
C 4.3228 2.8202 -0.5774
C 3.3389 2.4747 0.3404
N 2.6338 1.3429 0.2754
C -0.4703 0.9374 -0.2187
N -0.2783 1.3702 1.1587
H -1.0789 2.2912 2.8123
H -3.0058 1.1073 0.7822
H -3.4232 1.8191 2.3137
H -3.5104 -0.5812 2.4606
H -2.2944 0.0368 3.5515
H -1.7220 -2.0850 2.3811
H -0.5043 -0.8429 2.2494
H -2.4558 -0.8401 0.0072
H -0.7424 -3.3096 0.4140
H -2.4794 -3.2049 0.5680
H -2.7224 -2.6147 -1.7981
H -1.7920 -4.0982 -1.6667
H -0.7773 -2.4812 -3.3014
H 0.3179 -2.8340 -1.9807
H 0.2232 -0.3897 -2.4584
H -1.5085 -0.4038 -2.1974
H 0.9833 -2.1509 0.2720
H 1.1887 -0.5888 1.0884
H 4.0438 0.0310 -2.4741
H 5.3493 2.1779 -2.3561
H 4.8579 3.7522 -0.4716
H 3.1036 3.1366 1.1641
H 0.2755 1.4064 -0.8645
H -1.4406 1.2732 -0.5947
H 0.6087 1.8375 1.2679

Harmonic vibrations (cm^-1): 19, 30, 52, 67, 92, 120, 124, 144, 160, 171, 185, 202, 225, 261, 280, 306, 310, 327, 343, 380, 391, 406, 414, 425, 445, 457, 491, 505, 508, 533, 544, 580, 596, 627, 632, 683, 706, 747, 760, 768, 775, 812, 837, 844, 864, 871, 877, 901, 927, 929, 939, 961, 980, 990, 999, 1013, 1016, 1024, 1029, 1042, 1066, 1067, 1080, 1090, 1111, 1113, 1129, 1148, 1150, 1165, 1166, 1183, 1204, 1215, 1233, 1242, 1264, 1277, 1280, 1293, 1303, 1313, 1319, 1320, 1332, 1336, 1351, 1364, 1373, 1380, 1383, 1388, 1394, 1395, 1402, 1407, 1414, 1467, 1472, 1481, 1486, 1489, 1494, 1496, 1499, 1500, 1505, 1512, 1515, 1617, 1633, 1733, 2270, 2976, 3003, 3013, 3016, 3020, 3025, 3034, 3043, 3049, 3054, 3056, 3060, 3061, 3069, 3073, 3076, 3093, 3095, 3130, 3138, 3170, 3196, 3214, 3224, 3573
Zero-point energy: 1094 kJ/mol
Entropy at 298.15 K (vibrations below 60 cm^-1 counted as 60): 603.1 J/(mol K)
Rotational constants (GHz): 0.322, 0.232, 0.155

COC(=O)[C@H]1CN[C@H](NN)C[C@H]1CCO, C9H19N3O3

34
C9H19N3O3
C 2.4915 0.3700 3.6121
O 1.6471 0.7537 2.5216
C 1.9847 0.2166 1.3367
O 2.9357 -0.5089 1.1866
C 1.0187 0.6301 0.2575
C 1.5440 0.2532 -1.1276
N 0.6288 0.6375 -2.1986
C -0.7064 0.0718 -1.9976
N -1.6076 0.4366 -3.0743
N -1.6432 1.8610 -3.2340
C -1.2986 0.4530 -0.6470
C -0.3858 0.0434 0.5140
C -0.3332 -1.4691 0.7541
C -1.6877 -2.1040 1.0243
O -2.3457 -1.5499 2.1544
H 2.4516 -0.7063 3.7587
H 3.5192 0.6644 3.4168
H 2.1004 0.8888 4.4793
H 0.9274 1.7195 0.3123
H 1.7132 -0.8223 -1.1819
H 2.5096 0.7254 -1.3016
H 0.5223 1.6476 -2.1845
H -0.6036 -1.0152 -2.0582
H -1.2593 0.0096 -3.9245
H -0.9972 2.1554 -3.9568
H -2.5743 2.1079 -3.5349
H -1.4378 1.5360 -0.6388
H -2.2874 0.0018 -0.5510
H -0.7597 0.5051 1.4309
H 0.3097 -1.6691 1.6144
H 0.1165 -1.9852 -0.0975
H -1.5516 -3.1587 1.2551
H -2.3292 -2.0451 0.1408
H -2.6121 -0.6545 1.9392

Harmonic vibrations (cm^-1): 26, 40, 63, 91, 98, 118, 146, 153, 180, 190, 224, 253, 260, 292, 309, 321, 336, 369, 399, 426, 476, 513, 550, 588, 663, 701, 776, 792, 799, 835, 862, 905, 928, 937, 956, 976, 1000, 1023, 1050, 1054, 1071, 1106, 1115, 1129, 1146, 1168, 1185, 1192, 1211, 1213, 1226, 1238, 1254, 1285, 1309, 1315, 1329, 1344, 1359, 1364, 1379, 1395, 1406, 1413, 1421, 1425, 1478, 1480, 1480, 1494, 1496, 1503, 1508, 1522, 1526, 1674, 1788, 3025, 3028, 3032, 3039, 3041, 3050, 3064, 3064, 3083, 3092, 3105, 3111, 3146, 3180, 3477, 3479, 3495, 3587, 3845
Zero-point energy: 787 kJ/mol
Entropy at 298.15 K (vibrations below 60 cm^-1 counted as 60): 533.7 J/(mol K)
Rotational constants (GHz): 0.778, 0.396, 0.300

COC(=O)[C@H]1CN[C@H](NN)C[C@@H]1CCO, C9H19N3O3

34
C9H19N3O3
C 0.9162 -2.2733 -3.0225
O 0.5198 -1.3566 -1.9901
C 1.2499 -1.4503 -0.8551
O 2.1613 -2.2270 -0.7320
C 0.8455 -0.4236 0.1693
C 1.5011 0.9116 -0.2496
N 1.2324 1.9992 0.6738
C -0.2099 2.2031 0.8477
N -0.4983 3.2881 1.7551
N 0.1637 4.5103 1.4321
C -0.9113 0.9395 1.3143
C -0.6640 -0.2453 0.3762
C -1.3598 -1.4820 0.9471
C -1.4240 -2.7025 0.0411
O -2.0894 -2.4420 -1.1829
H 1.9521 -2.1001 -3.2988
H 0.2542 -2.0753 -3.8576
H 0.8019 -3.2972 -2.6763
H 1.3032 -0.7477 1.1078
H 1.1188 1.1988 -1.2321
H 2.5787 0.7775 -0.3401
H 1.6348 1.7750 1.5796
H -0.5949 2.4863 -0.1380
H -0.2101 3.0352 2.6923
H 1.0122 4.3018 0.9139
H -0.4535 5.0297 0.8233
H -0.5482 0.6879 2.3186
H -1.9830 1.1247 1.3953
H -1.1140 0.0016 -0.5904
H -2.3847 -1.2015 1.2002
H -0.8662 -1.7674 1.8820
H -2.0012 -3.4810 0.5367
H -0.4269 -3.1162 -0.1398
H -1.5064 -1.8812 -1.7011

Harmonic vibrations (cm^-1): 51, 60, 73, 94, 117, 143, 155, 169, 171, 216, 229, 262, 280, 286, 300, 333, 381, 424, 437, 471, 474, 503, 509, 580, 604, 738, 760, 788, 796, 840, 844, 876, 905, 946, 964, 979, 1029, 1040, 1063, 1087, 1094, 1108, 1122, 1143, 1163, 1172, 1183, 1186, 1196, 1218, 1233, 1246, 1277, 1289, 1296, 1317, 1334, 1339, 1353, 1364, 1390, 1397, 1400, 1404, 1411, 1431, 1473, 1478, 1482, 1491, 1495, 1500, 1506, 1512, 1527, 1681, 1793, 2996, 3016, 3018, 3020, 3032, 3038, 3052, 3068, 3071, 3088, 3099, 3100, 3154, 3180, 3452, 3469, 3507, 3565, 3816
Zero-point energy: 788 kJ/mol
Entropy at 298.15 K (vibrations below 60 cm^-1 counted as 60): 524.0 J/(mol K)
Rotational constants (GHz): 0.997, 0.351, 0.295